Tautomers, computed (isolated molecules, 298.15 K, machine-learned potential, ±0.03 eV):

tautomer A: tautomer B, ΔH (A to B) (eV), ΔG (A to B) (eV), B at equilibrium (%)
C=Cc1nc2ccc(C(C)(C)C)cc2[nH]1: CC=C1N=c2ccc(C(C)(C)C)cc2=N1, 0.890, 0.888, <1
C=Cc1nc2ccc(C(C)(C)C)cc2[nH]1: C=Cc1nc2cc(C(C)(C)C)ccc2[nH]1, 0.005, 0.006, 44
C=Cc1nc2ccc(C)cc2[nH]1: C=Cc1nc2cc(C)ccc2[nH]1, 0.008, 0.009, 41
C=Cc1nc2ccc(C)cc2[nH]1: CC=C1N=c2ccc(C)cc2=N1, 0.885, 0.905, <1
C=Cc1nc2ccc(C3CC3)cc2[nH]1: CC=C1N=c2ccc(C3CC3)cc2=N1, 0.891, 0.891, <1
C=Cc1nc2ccc(C3CC3)cc2[nH]1: C=Cc1nc2cc(C3CC3)ccc2[nH]1, 0.012, 0.004, 46